Electron affinities of radicals (calculated, isolated molecules, 298.15 K, ±0.019 eV)

radical: anion; electron affinity (eV)
C=CO[CH]C#N: C=CO[CH-]C#N; 1.548
C=CO[CH]C(=O)O: C=CO[CH-]C(=O)O; 1.720
C=COCC([O])=O: C=COCC(=O)[O-]; 3.781
C=CO[CH]C(=O)OC: C=CO[CH-]C(=O)OC; 1.597
C=CO[CH]C(C)=O: C=CO[CH-]C(C)=O; 1.696
[CH2]C(=O)COC=C: C=COCC([CH2-])=O; 2.067
C=CO[CH]C=O: C=CO[CH-]C=O; 1.810
C=COCC[O]: C=COCC[O-]; 2.168